**Computed conformers (gas phase, atoms numbered as in the SMILES, hydrogens last, ±0.4 kJ/mol)**

CS(=O)(=O)O[C@H]1CCC[C@H]1C1CC1:

conformer	shape	relative energy (kJ/mol)
1	C1-S2-O5-C6 84°; S2-O5-C6-C7 104°; C9-C10-C11-C12 -89°	0.0
2	C1-S2-O5-C6 150°; S2-O5-C6-C7 73°; C9-C10-C11-C12 -158°	2.1
3	C1-S2-O5-C6 -126°; S2-O5-C6-C7 146°; C9-C10-C11-C12 -161°	3.0
4	C1-S2-O5-C6 -176°; S2-O5-C6-C7 106°; C9-C10-C11-C12 -160°	3.4
5	C1-S2-O5-C6 -95°; S2-O5-C6-C7 139°; C9-C10-C11-C12 38°	6.8

CS(=O)(=O)O[C@H]1CCC[C@@H]1C1CC1:

conformer	shape	relative energy (kJ/mol)
1	C1-S2-O5-C6 -148°; S2-O5-C6-C7 178°; C9-C10-C11-C12 164°	0.0
2	C1-S2-O5-C6 -85°; S2-O5-C6-C7 154°; C9-C10-C11-C12 94°	0.4
3	C1-S2-O5-C6 176°; S2-O5-C6-C7 90°; C9-C10-C11-C12 88°	2.9
4	C1-S2-O5-C6 -159°; S2-O5-C6-C7 169°; C9-C10-C11-C12 -46°	5.0
5	C1-S2-O5-C6 -174°; S2-O5-C6-C7 101°; C9-C10-C11-C12 -33°	6.9

CP(C)COc1ncc(COc2snc(C=O)c2F)nc1Cl:

conformer	shape	relative energy (kJ/mol)
1	C1-P2-C4-O5 -49°; P2-C4-O5-C6 -94°; C4-O5-C6-N7 -11°; C8-C9-C10-O11 114°; C9-C10-O11-C12 -46°	0.0
2	C1-P2-C4-O5 -52°; P2-C4-O5-C6 177°; C4-O5-C6-N7 -1°; C8-C9-C10-O11 -5°; C9-C10-O11-C12 180°	5.9
3	C1-P2-C4-O5 -51°; P2-C4-O5-C6 -100°; C4-O5-C6-N7 -4°; C8-C9-C10-O11 -17°; C9-C10-O11-C12 -69°	8.3
4	C1-P2-C4-O5 51°; P2-C4-O5-C6 -180°; C4-O5-C6-N7 0°; C8-C9-C10-O11 -5°; C9-C10-O11-C12 -169°	8.9
5	C1-P2-C4-O5 51°; P2-C4-O5-C6 -101°; C4-O5-C6-N7 -4°; C8-C9-C10-O11 6°; C9-C10-O11-C12 170°	10.4

NC(=O)[C@H](N)C(=O)OCF:

conformer	shape	relative energy (kJ/mol)
1	H11-N1-C2-O3 -4°; N1-C2-C4-N5 -25°; C2-C4-N5-H14 -84°; C2-C4-C6-O7 91°; C4-C6-O8-C9 175°	0.0
2	H11-N1-C2-O3 -178°; N1-C2-C4-N5 -22°; C2-C4-N5-H14 163°; C2-C4-C6-O7 -114°; C4-C6-O8-C9 178°	3.8
3	H11-N1-C2-O3 3°; N1-C2-C4-N5 172°; C2-C4-N5-H14 23°; C2-C4-C6-O7 98°; C4-C6-O8-C9 172°; hydrogen bond N5-H···O3 2.20 Å	4.5
4	H11-N1-C2-O3 175°; N1-C2-C4-N5 173°; C2-C4-N5-H14 -81°; C2-C4-C6-O7 -70°; C4-C6-O8-C9 -176°; hydrogen bond N1-H···O7 2.17 Å	6.0
5	H11-N1-C2-O3 -172°; N1-C2-C4-N5 -26°; C2-C4-N5-H14 159°; C2-C4-C6-O7 90°; C4-C6-O8-C9 174°	7.6

17
NC(=O)[C@H](N)C(=O)OCF conformer 1, 0.0 kJ/mol
N -0.22 0.42 2.79
C -0.58 -0.00 1.56
O -1.71 -0.30 1.23
C 0.60 -0.14 0.58
N 1.70 0.73 0.94
C 0.06 0.13 -0.81
O 0.04 1.21 -1.32
O -0.40 -1.00 -1.39
C -1.02 -0.83 -2.64
F -0.06 -0.83 -3.61
H -0.93 0.57 3.47
H 0.72 0.75 2.92
H 0.92 -1.18 0.64
H 1.52 1.65 0.56
H 2.56 0.40 0.52
H -1.55 0.11 -2.68
H -1.66 -1.70 -2.78

17
NC(=O)[C@H](N)C(=O)OCF conformer 2, 3.8 kJ/mol
N -2.22 -1.51 -0.22
C -1.49 -0.67 0.54
O -1.32 -0.79 1.74
C -0.90 0.52 -0.22
N -0.80 0.27 -1.65
C 0.41 0.90 0.44
O 0.64 1.92 1.02
O 1.33 -0.09 0.23
C 2.60 0.15 0.75
F 3.33 0.85 -0.16
H -2.29 -1.34 -1.21
H -2.66 -2.30 0.21
H -1.58 1.36 -0.05
H -0.68 1.14 -2.15
H 0.01 -0.31 -1.84
H 3.07 -0.82 0.89
H 2.54 0.73 1.67

17
NC(=O)[C@H](N)C(=O)OCF conformer 3, 4.5 kJ/mol
N -0.22 1.91 0.70
C -1.27 1.06 0.61
O -2.30 1.22 1.22
C -1.13 -0.11 -0.40
N -2.21 -1.05 -0.29
C 0.19 -0.82 -0.20
O 0.35 -1.83 0.42
O 1.20 -0.15 -0.83
C 2.50 -0.62 -0.58
F 2.98 0.01 0.53
H -0.28 2.67 1.34
H 0.65 1.72 0.22
H -1.10 0.35 -1.39
H -3.00 -0.57 0.13
H -1.95 -1.78 0.35
H 3.10 -0.32 -1.43
H 2.49 -1.69 -0.40

17
NC(=O)[C@H](N)C(=O)OCF conformer 4, 6.0 kJ/mol
N -1.44 -1.72 -0.89
C -0.60 -0.89 -1.53
O -0.03 -1.16 -2.57
C -0.44 0.53 -0.91
N 0.59 1.31 -1.55
C -0.28 0.43 0.59
O -1.17 0.10 1.33
O 0.98 0.69 1.00
C 1.21 0.54 2.37
F 1.44 -0.77 2.64
H -1.83 -1.47 0.00
H -1.58 -2.64 -1.26
H -1.41 1.01 -1.06
H 1.50 1.03 -1.18
H 0.61 1.05 -2.53
H 2.11 1.11 2.59
H 0.34 0.86 2.94

C=C(C)[C@H]1C(=O)NC(=O)[C@@H]1c1ccc(Cl)cc1:

conformer	shape	relative energy (kJ/mol)
1	C1-C2-C4-C5 137°; C8-C10-C11-C12 152°	0.0
2	C1-C2-C4-C5 -9°; C8-C10-C11-C12 -65°	3.9
3	C1-C2-C4-C5 -102°; C8-C10-C11-C12 -32°	4.0
4	C1-C2-C4-C5 -96°; C8-C10-C11-C12 -30°	5.4

Cc1ccc(CC(=O)/C=C\C(N)=O)cc1:

conformer	shape	relative energy (kJ/mol)
1	C4-C5-C6-C7 -115°; C5-C6-C7-O8 -109°; C6-C7-C9-C10 163°; C9-C10-C11-N12 20°; C10-C11-N12-H25 -9°; hydrogen bond N12-H···O8 1.81 Å	0.0
2	C4-C5-C6-C7 -115°; C5-C6-C7-O8 -108°; C6-C7-C9-C10 162°; C9-C10-C11-N12 20°; C10-C11-N12-H25 -177°; hydrogen bond N12-H···O8 1.82 Å	0.0
3	C4-C5-C6-C7 -115°; C5-C6-C7-O8 -116°; C6-C7-C9-C10 -173°; C9-C10-C11-N12 -8°; C10-C11-N12-H25 3°; hydrogen bond N12-H···O8 1.79 Å	0.5
4	C4-C5-C6-C7 -114°; C5-C6-C7-O8 -118°; C6-C7-C9-C10 -171°; C9-C10-C11-N12 -11°; C10-C11-N12-H25 4°; hydrogen bond N12-H···O8 1.80 Å	0.6